## Calculated effects of one substituent (isolated molecules, 298.15 K, ±2 kJ/mol)

### Addition of methanol to the carbonyl group with CO

{"substituent": "hydroxy", "molecule": "CC(=O)CC(=O)O", "product": "COC(C)(O)CC(=O)O", "reaction_enthalpy_kj_per_mol": -53}
{"substituent": "mercapto", "molecule": "CC(=O)CC(=O)S", "product": "COC(C)(O)CC(=O)S", "reaction_enthalpy_kj_per_mol": -52}
{"substituent": "bromo", "molecule": "CC(=O)CC(=O)Br", "product": "COC(C)(O)CC(=O)Br", "reaction_enthalpy_kj_per_mol": -51}
{"substituent": "dimethylamino", "molecule": "CC(=O)CC(=O)N(C)C", "product": "COC(C)(O)CC(=O)N(C)C", "reaction_enthalpy_kj_per_mol": -51}
{"substituent": "methyl", "molecule": "acetylacetone, CC(=O)CC(C)=O", "product": "COC(C)(O)CC(C)=O", "reaction_enthalpy_kj_per_mol": -50}
{"substituent": "chloro", "molecule": "CC(=O)CC(=O)Cl", "product": "COC(C)(O)CC(=O)Cl", "reaction_enthalpy_kj_per_mol": -46}
{"substituent": "nitro", "molecule": "CC(=O)CC(=O)[N+](=O)[O-]", "product": "COC(C)(O)CC(=O)[N+](=O)[O-]", "reaction_enthalpy_kj_per_mol": -44}
{"substituent": "methylthio", "molecule": "CSC(=O)CC(C)=O", "product": "COC(C)(O)CC(=O)SC", "reaction_enthalpy_kj_per_mol": -42}

### Bond dissociation enthalpy

{"substituent": "fluoro", "molecule": "N=C(CCl)OCF", "product": "N=C([CH]Cl)OCF + [H]", "bond_dissociation_enthalpy_kj_per_mol": 383}
{"substituent": "trifluoromethoxy", "molecule": "N=C(CCl)OCOC(F)(F)F", "product": "N=C([CH]Cl)OCOC(F)(F)F + [H]", "bond_dissociation_enthalpy_kj_per_mol": 383}
{"substituent": "methylsulfonyl", "molecule": "CS(=O)(=O)COC(=N)CCl", "product": "CS(=O)(=O)COC(=N)[CH]Cl + [H]", "bond_dissociation_enthalpy_kj_per_mol": 384}
{"substituent": "amino", "molecule": "N=C(CCl)OCN", "product": "N=C([CH]Cl)OCN + [H]", "bond_dissociation_enthalpy_kj_per_mol": 384}
{"substituent": "H", "molecule": "COC(=N)CCl", "product": "COC(=N)[CH]Cl + [H]", "bond_dissociation_enthalpy_kj_per_mol": 384}
{"substituent": "carboxy", "molecule": "N=C(CCl)OCC(=O)O", "product": "N=C([CH]Cl)OCC(=O)O + [H]", "bond_dissociation_enthalpy_kj_per_mol": 385}

### Deprotonation enthalpy

{"substituent": "4-(trifluoromethyl)phenyl", "molecule": "N#CCC(C#N)c1ccc(C(F)(F)F)cc1", "product": "N#CC[C-](C#N)c1ccc(C(F)(F)F)cc1", "deprotonation_enthalpy_kj_per_mol": 1384}
{"substituent": "2-furyl", "molecule": "N#CCC(C#N)c1ccco1", "product": "N#CC[C-](C#N)c1ccco1", "deprotonation_enthalpy_kj_per_mol": 1428}
{"substituent": "isopropenyl", "molecule": "C=C(C)C(C#N)CC#N", "product": "C=C(C)[C-](C#N)CC#N", "deprotonation_enthalpy_kj_per_mol": 1434}
{"substituent": "trifluoromethoxy", "molecule": "N#CCC(C#N)OC(F)(F)F", "product": "N#CC[C-](C#N)OC(F)(F)F", "deprotonation_enthalpy_kj_per_mol": 1439}
{"substituent": "hydroxy", "molecule": "N#CCC(O)C#N", "product": "N#CC[C-](O)C#N", "deprotonation_enthalpy_kj_per_mol": 1504}
{"substituent": "amino", "molecule": "N#CCC(N)C#N", "product": "N#CC[C-](N)C#N", "deprotonation_enthalpy_kj_per_mol": 1510}
{"substituent": "methyl", "molecule": "CC(C#N)CC#N", "product": "C[C-](C#N)CC#N", "deprotonation_enthalpy_kj_per_mol": 1515}